A relaxed molecule: calculated positions (Å); atoms in no particular order

atom	x (Å)	y (Å)	z (Å)
H1	-1.13	0.88	-1.01
C2	-0.61	1.51	-0.31
C3	0.78	-2.50	0.26
H4	0.59	-2.75	1.30
O5	-1.70	3.46	-1.05
C6	0.31	1.05	0.57
H7	-0.35	3.53	0.44
H8	0.33	-0.95	-1.16
C9	-0.91	2.93	-0.31
O10	0.74	-0.21	0.73
H11	0.80	1.72	1.25
H12	-0.94	-1.22	0.06
Cl13	0.08	-3.79	-0.75
H14	1.85	-2.48	0.08
C15	0.14	-1.19	-0.11

SMILES: O=C/C=C/OCCCl